Calculated conformers of NC(=O)c1cccc(/C=C\c2ncc(CCc3ccccn3)[nH]2)c1 (isolated molecules, atoms numbered as in the SMILES, hydrogens last, from a machine-learned potential, ±0.1 kcal/mol)

conformer,shape,ΔE (kcal/mol)
1,H25-N1-C2-O3 10°; N1-C2-C4-C5 -28°; C7-C8-C9-C10 -48°; C9-C10-C11-N12 150°; C13-C14-C15-C16 -125°; hydrogen bond N23-H···N22 1.96 Å,0.00
2,H25-N1-C2-O3 8°; N1-C2-C4-C5 153°; C7-C8-C9-C10 41°; C9-C10-C11-N12 -152°; C13-C14-C15-C16 -132°; hydrogen bond N23-H···N22 1.96 Å,1.31
3,H25-N1-C2-O3 -9°; N1-C2-C4-C5 31°; C7-C8-C9-C10 47°; C9-C10-C11-N12 -145°; C13-C14-C15-C16 -126°; hydrogen bond N23-H···N22 1.95 Å,1.39
4,H25-N1-C2-O3 162°; N1-C2-C4-C5 156°; C7-C8-C9-C10 55°; C9-C10-C11-N12 -169°; C13-C14-C15-C16 -108°,2.86
5,H25-N1-C2-O3 -157°; N1-C2-C4-C5 24°; C7-C8-C9-C10 -140°; C9-C10-C11-N12 -173°; C13-C14-C15-C16 -102°; hydrogen bond N23-H···N22 2.27 Å,3.16